## Calculated interaction energies (gas phase, molecules kept rigid in the shapes that they have in contact, zero with the same shapes far apart, ±0.4 kJ/mol)

### C[S@@](=O)CS and CC(=O)O (acetic acid), O···H

distance (Å),interaction energy (kJ/mol)
1.31,-20
1.51,-52
1.71,-58
1.91,-55
2.11,-47
2.41,-36
2.71,-27
3.21,-16
3.71,-10
4.71,-4
5.71,-2
7.71,-1

### C=C(C)F and CC(C)=O (acetone), C···C

distance (Å),interaction energy (kJ/mol)
2.99,-6
3.19,-15
3.39,-17
3.59,-16
3.79,-14
4.09,-11
4.39,-8
4.89,-5
5.39,-3
6.39,-1
7.39,-1
9.39,0

### [SiH3]CCCl and C (methane), Cl···C

distance (Å),interaction energy (kJ/mol)
3.65,-4
3.85,-6
4.05,-7
4.25,-7
4.45,-6
4.75,-5
5.05,-3
5.55,-2
6.05,-1
7.05,0
8.05,0
10.05,0

### C/C=C/C=C=O and Nc1ccccc1 (aniline), C···C

distance (Å),interaction energy (kJ/mol)
3.09,-11
3.29,-19
3.49,-20
3.69,-19
3.89,-17
4.19,-13
4.49,-10
4.99,-6
5.49,-4
6.49,-1
7.49,-1
9.49,0

### N#C[C@@H](Br)CO and O (water), O···H

distance (Å),interaction energy (kJ/mol)
1.59,-9
1.79,-26
1.99,-29
2.19,-28
2.39,-24
2.69,-18
2.99,-13
3.49,-7
3.99,-4
4.99,-1
5.99,-1
7.99,0

### F (hydrogen fluoride) and FC(F)F (fluoroform), F···C

distance (Å),interaction energy (kJ/mol)
2.74,-1
2.94,-11
3.14,-13
3.34,-12
3.54,-10
3.84,-7
4.14,-5
4.64,-3
5.14,-2
6.14,-1
7.14,0
9.14,0